Geometry (calculated, gas phase, Å, at the energy minimum)

7
CH4S2
S 0.1858 1.5323 0.3358
C -0.5582 -0.0911 0.0636
H -1.3062 -0.0439 -0.7230
H -1.0593 -0.3437 0.9943
H 1.4000 -1.2797 0.6243
S 0.5811 -1.4040 -0.4255
H 0.7569 1.6300 -0.8694

Structure: SCS

15
C4H7NO2S
O -0.7309 0.7902 2.1761
C 2.5819 0.4445 -2.2750
H 0.7832 1.5643 0.1391
H 0.1611 -1.3939 -0.3836
H 1.2797 -0.7811 0.8433
O -1.0138 -1.6885 2.0944
H -2.7234 0.6404 0.7329
C 1.6737 0.5979 -1.4987
C 0.3927 -0.5451 0.2563
N -2.2490 -0.2203 0.5008
S -0.9136 -0.4227 1.4432
H -2.8587 -1.0238 0.5528
C 0.5785 0.7403 -0.5432
H 3.3816 0.3228 -2.9624
H -0.3431 0.9751 -1.0759

Structure: C#CCCS(N)(=O)=O